Vibrations (computed, isolated molecules, harmonic):

CC(C)c1cc(N)c([N+](=O)[O-])o1, C7H10N2O3

Vibrational wavenumbers, cm⁻¹: 36, 86, 104, 130, 174, 226, 234, 261, 279, 289, 362, 374, 414, 446, 467, 554, 590, 630, 661, 718, 757, 762, 803, 852, 894, 939, 979, 983, 1048, 1087, 1138, 1159, 1214, 1223, 1267, 1330, 1340, 1361, 1379, 1405, 1424, 1495, 1500, 1501, 1511, 1518, 1538, 1599, 1627, 1692, 3042, 3043, 3056, 3122, 3125, 3125, 3129, 3257, 3571, 3709
Zero-point energy: 4.745 eV
Entropy at 298.15 K (vibrations below 60 cm^-1 counted as 60): 443.6 J/(mol K)
Rotational constants (GHz): 1.656, 0.630, 0.506

CC(C)c1oc(C#N)cc1C(C)(C)C, C12H17NO

Vibrational wavenumbers, cm⁻¹: 27, 70, 96, 111, 133, 142, 183, 227, 231, 237, 255, 271, 285, 308, 322, 327, 363, 382, 415, 442, 501, 529, 532, 586, 620, 662, 714, 745, 850, 857, 902, 938, 948, 954, 963, 978, 995, 1044, 1057, 1075, 1081, 1136, 1142, 1200, 1245, 1249, 1262, 1265, 1306, 1345, 1361, 1402, 1402, 1404, 1415, 1426, 1436, 1487, 1490, 1494, 1494, 1500, 1509, 1510, 1513, 1515, 1528, 1569, 1639, 2277, 3030, 3032, 3035, 3038, 3040, 3085, 3106, 3108, 3110, 3114, 3117, 3119, 3119, 3122, 3122, 3129, 3271
Zero-point energy: 7.227 eV
Entropy at 298.15 K (vibrations below 60 cm^-1 counted as 60): 505.3 J/(mol K)
Rotational constants (GHz): 0.811, 0.564, 0.389

CC(C)c1oc(F)cc1C(N)=O, C8H10FNO2

Vibrational wavenumbers, cm⁻¹: 17, 54, 117, 143, 149, 183, 230, 257, 291, 302, 341, 380, 397, 425, 440, 542, 587, 621, 636, 671, 712, 764, 769, 798, 901, 939, 978, 1016, 1054, 1089, 1107, 1140, 1146, 1194, 1271, 1313, 1340, 1351, 1393, 1401, 1422, 1449, 1496, 1498, 1511, 1518, 1625, 1649, 1689, 1750, 3036, 3042, 3092, 3114, 3122, 3126, 3129, 3277, 3600, 3734
Zero-point energy: 4.732 eV
Entropy at 298.15 K (vibrations below 60 cm^-1 counted as 60): 450.3 J/(mol K)
Rotational constants (GHz): 0.995, 0.896, 0.521

CCc1cc(C(=O)OC)c(N)o1, C8H11NO3

Vibrational wavenumbers, cm⁻¹: 62, 82, 101, 103, 150, 173, 191, 226, 260, 293, 316, 339, 369, 382, 450, 555, 606, 616, 648, 709, 754, 792, 803, 834, 838, 945, 998, 1007, 1068, 1100, 1118, 1138, 1186, 1196, 1206, 1227, 1287, 1306, 1369, 1405, 1420, 1467, 1495, 1496, 1502, 1507, 1510, 1518, 1588, 1667, 1688, 1737, 3032, 3047, 3064, 3064, 3122, 3130, 3145, 3176, 3273, 3540, 3679
Zero-point energy: 5.088 eV
Entropy at 298.15 K (vibrations below 60 cm^-1 counted as 60): 457.1 J/(mol K)
Rotational constants (GHz): 1.576, 0.580, 0.427

CCc1cc(C(F)(F)F)oc1C(=O)OC, C9H9F3O3

Vibrational wavenumbers, cm⁻¹: 29, 46, 63, 74, 91, 123, 154, 164, 171, 218, 220, 286, 301, 323, 352, 401, 436, 472, 517, 556, 607, 657, 696, 715, 762, 792, 795, 829, 862, 963, 974, 1004, 1055, 1091, 1120, 1149, 1186, 1196, 1197, 1223, 1228, 1239, 1292, 1350, 1356, 1378, 1412, 1450, 1482, 1492, 1497, 1506, 1507, 1514, 1608, 1661, 1769, 3043, 3058, 3068, 3109, 3125, 3134, 3151, 3187, 3268
Zero-point energy: 4.759 eV
Entropy at 298.15 K (vibrations below 60 cm^-1 counted as 60): 512.7 J/(mol K)
Rotational constants (GHz): 0.850, 0.385, 0.285

CCc1cc(C)oc1C(C)(C)C, C11H18O

Vibrational wavenumbers, cm⁻¹: 30, 77, 111, 120, 152, 180, 210, 228, 242, 273, 287, 302, 321, 337, 342, 385, 392, 477, 519, 581, 602, 654, 721, 738, 790, 814, 850, 945, 960, 965, 969, 986, 1020, 1038, 1052, 1055, 1067, 1090, 1135, 1166, 1180, 1245, 1255, 1283, 1302, 1328, 1358, 1396, 1399, 1410, 1420, 1422, 1431, 1484, 1484, 1490, 1495, 1502, 1502, 1504, 1507, 1513, 1517, 1531, 1625, 1676, 3028, 3032, 3035, 3036, 3043, 3048, 3103, 3105, 3106, 3107, 3110, 3113, 3120, 3122, 3129, 3131, 3142, 3243
Zero-point energy: 7.265 eV
Entropy at 298.15 K (vibrations below 60 cm^-1 counted as 60): 473.3 J/(mol K)
Rotational constants (GHz): 1.041, 0.861, 0.550